Computed bond lengths and angles (isolated molecules, atoms numbered as in the SMILES, hydrogens last)

CC(=O)N/C=C/[C@@H](C=O)[C@@H]1CO1:

bond: length (Å)
C1-C2: 1.506
C2=O3: 1.214
C2-N4: 1.375
N4-C5: 1.391
C5=C6: 1.335
C6-C7: 1.499
C7-C8: 1.521
C8=O9: 1.204
C7-C10: 1.509
C10-C11: 1.459
C11-O12: 1.433
O12-C10: 1.427
C1-H13: 1.088
C1-H14: 1.089
C1-H15: 1.086
N4-H16: 1.004
C5-H17: 1.081
C6-H18: 1.084
C7-H19: 1.097
C8-H20: 1.105
C10-H21: 1.083
C11-H22: 1.082
C11-H23: 1.083

angle: value (degrees)
C1-C2-O3: 122.8
C1-C2-N4: 115.1
O3-C2-N4: 122.1
C2-N4-C5: 122.3
N4-C5-C6: 123.8
C5-C6-C7: 122.7
C6-C7-C8: 109.2
C6-C7-C10: 113.5
C8-C7-C10: 110.8
C7-C8-O9: 124.5
C7-C10-C11: 121.5
C7-C10-O12: 116.3
C11-C10-O12: 59.5
C10-C11-O12: 59.1

CC(=O)N/C=C/[C@@H](C=O)[C@H]1CO1:

bond: length (Å)
C1-C2: 1.507
C2=O3: 1.214
C2-N4: 1.373
N4-C5: 1.392
C5=C6: 1.334
C6-C7: 1.494
C7-C8: 1.517
C8=O9: 1.206
C7-C10: 1.515
C10-C11: 1.458
C11-O12: 1.434
O12-C10: 1.428
C1-H13: 1.086
C1-H14: 1.088
C1-H15: 1.088
N4-H16: 1.004
C5-H17: 1.081
C6-H18: 1.084
C7-H19: 1.094
C8-H20: 1.103
C10-H21: 1.086
C11-H22: 1.083
C11-H23: 1.081

angle: value (degrees)
C1-C2-O3: 122.7
C1-C2-N4: 115.1
O3-C2-N4: 122.2
C2-N4-C5: 122.3
N4-C5-C6: 124.0
C5-C6-C7: 122.1
C6-C7-C8: 112.5
C6-C7-C10: 111.8
C8-C7-C10: 107.5
C7-C8-O9: 124.2
C7-C10-C11: 121.2
C7-C10-O12: 115.8
C11-C10-O12: 59.6
C10-C11-O12: 59.2